**Reaction thermochemistry (calculated, isolated molecules, 298.15 K, ±4 kJ/mol)**

reaction	reaction enthalpy (kJ/mol)
O=C1CCC(C(F)(F)F)CC1C(F)(F)F + methane (C) ⇌ CC1CCC(=O)C(C(F)(F)F)C1 + fluoroform (FC(F)F)	31
O=C1CCC(C(F)(F)F)CC1C(F)(F)F + hydrogen cyanide (C#N) ⇌ N#CC1(O)CCC(C(F)(F)F)CC1C(F)(F)F	-53